Conformers of C#C[C@@H]1CC(=O)N(OC)C1 (calculated, gas phase, atoms numbered as in the SMILES, hydrogens last, from a machine-learned potential, ±0.004 eV):

conformer: shape, ΔE (eV)
1: C5-N7-O8-C9 93°, 0.000
2: C5-N7-O8-C9 -91°, 0.029
3: C5-N7-O8-C9 -66°, 0.046
4: C5-N7-O8-C9 67°, 0.090

19
C#C[C@@H]1CC(=O)N(OC)C1 conformer 1, 0.000 eV
C 3.37 1.07 1.63
C 2.48 0.53 1.01
C 1.39 -0.09 0.27
C 1.11 0.54 -1.10
C -0.38 0.35 -1.31
O -1.03 0.60 -2.29
N -0.87 -0.19 -0.13
O -2.21 0.01 0.15
C -2.96 -1.09 -0.34
C 0.04 0.01 0.99
H 4.15 1.54 2.17
H 1.62 -1.15 0.13
H 1.30 1.62 -1.08
H 1.69 0.11 -1.91
H -2.63 -2.02 0.12
H -2.87 -1.16 -1.43
H -3.99 -0.88 -0.07
H -0.10 -0.77 1.74
H -0.10 0.99 1.44

19
C#C[C@@H]1CC(=O)N(OC)C1 conformer 2, 0.029 eV
C -0.52 3.11 0.40
C -0.70 2.12 -0.26
C -0.92 0.91 -1.05
C -1.83 -0.10 -0.31
C -0.87 -1.05 0.38
O -1.12 -1.94 1.15
N 0.39 -0.70 -0.05
O 1.40 -1.64 0.03
C 2.07 -1.51 1.29
C 0.39 0.13 -1.24
H -0.37 3.98 0.98
H -1.34 1.19 -2.02
H -2.51 0.36 0.39
H -2.41 -0.69 -1.02
H 1.37 -1.70 2.10
H 2.50 -0.51 1.38
H 2.85 -2.26 1.28
H 1.26 0.77 -1.28
H 0.36 -0.49 -2.15

19
C#C[C@@H]1CC(=O)N(OC)C1 conformer 3, 0.046 eV
C -0.64 0.54 -3.61
C -0.04 0.29 -2.59
C 0.66 -0.00 -1.35
C 0.34 -1.39 -0.75
C 0.52 -1.21 0.74
O 0.52 -2.06 1.60
N 0.63 0.14 0.94
O 0.56 0.69 2.20
C -0.74 0.51 2.77
C 0.31 0.96 -0.20
H -1.15 0.75 -4.51
H 1.73 0.06 -1.52
H -0.70 -1.66 -0.94
H 0.98 -2.18 -1.13
H -1.50 0.97 2.14
H -0.94 -0.55 2.92
H -0.70 1.02 3.73
H 0.92 1.86 -0.21
H -0.75 1.24 -0.23

19
C#C[C@@H]1CC(=O)N(OC)C1 conformer 4, 0.090 eV
C -1.63 3.05 0.79
C -1.34 2.11 0.09
C -0.98 0.97 -0.75
C -1.61 -0.34 -0.22
C -0.54 -0.96 0.65
O -0.64 -1.91 1.39
N 0.60 -0.25 0.41
O 1.83 -0.65 0.88
C 2.23 -1.87 0.26
C 0.53 0.69 -0.69
H -1.88 3.87 1.41
H -1.29 1.17 -1.78
H -1.82 -1.03 -1.03
H -2.53 -0.18 0.34
H 2.29 -1.75 -0.83
H 1.54 -2.67 0.52
H 3.22 -2.08 0.66
H 0.90 0.25 -1.62
H 1.11 1.58 -0.46